Geometry and vibrations, computed (gas phase, Å, at the energy minimum)

CO[C@H]1C=CCC[C@@H]1SC, C8H14OS

24
C8H14OS
C -1.092 -0.845 1.155
C 0.385 -0.240 -0.763
C -0.004 0.077 0.672
H 0.893 -0.031 1.298
O -0.435 1.429 0.733
C -0.647 -2.531 -0.624
H -0.409 -3.586 -0.476
H 0.755 1.969 2.336
H -2.208 -2.601 0.952
H 1.402 -2.033 -0.178
H 0.853 2.793 -0.908
C 1.202 2.243 -1.775
H 2.009 2.783 -2.264
H 1.015 -1.962 -1.889
H -1.664 -0.513 2.013
H -0.631 3.019 1.960
C 0.629 -1.741 -0.895
C -1.388 -2.005 0.569
H 0.385 2.112 -2.482
S 1.875 0.638 -1.303
H -0.894 1.464 2.766
H -1.304 -2.490 -1.498
H -0.435 0.061 -1.420
C -0.292 1.989 2.020

Vibrational wavenumbers, cm⁻¹: 45, 79, 86, 131, 159, 168, 209, 255, 263, 307, 352, 413, 452, 504, 553, 682, 704, 742, 814, 886, 922, 943, 978, 982, 985, 1006, 1026, 1066, 1105, 1112, 1150, 1184, 1188, 1209, 1223, 1256, 1276, 1298, 1345, 1355, 1377, 1380, 1394, 1429, 1469, 1481, 1484, 1494, 1502, 1503, 1516, 1702, 2975, 3002, 3020, 3029, 3044, 3052, 3060, 3067, 3100, 3135, 3138, 3155, 3167, 3177
Zero-point energy: 546 kJ/mol
Entropy at 298.15 K (vibrations below 60 cm^-1 counted as 60): 439.0 J/(mol K)
Rotational constants (GHz): 1.398, 1.016, 0.641

C(=CCc1ccccc1)=CCC1CCC1, C15H18

33
C15H18
H -0.884 -3.647 2.100
C -0.535 3.256 -0.491
H 1.417 -3.789 0.894
C 1.025 -2.146 -0.419
H -2.314 1.197 2.014
H 2.482 -1.449 0.992
C -0.623 -1.606 1.855
C 0.439 -1.907 -1.660
H 0.062 3.052 -1.379
C 2.425 -0.198 -0.750
C 1.833 0.031 -1.989
H -2.596 2.888 0.140
H -0.356 2.849 1.651
H -2.558 -0.120 0.866
H 0.054 -4.028 -0.177
H -0.610 4.332 -0.350
H -0.602 0.644 -0.444
H -0.177 0.166 2.808
C -0.390 -2.856 1.546
C 2.023 -1.278 0.026
C 0.558 -3.285 0.443
H 3.200 0.465 -0.391
C -0.059 2.397 0.702
C -1.080 1.323 0.265
C 0.839 -0.829 -2.444
H -2.287 2.177 -1.458
H 0.991 2.114 0.749
H -0.338 -2.572 -2.016
C -0.819 -0.334 2.089
C -1.840 2.430 -0.499
H 2.146 0.869 -2.595
H 0.376 -0.662 -3.406
C -1.802 0.515 1.329

Vibrational wavenumbers, cm⁻¹: 30, 35, 52, 64, 77, 114, 144, 174, 225, 272, 300, 338, 367, 410, 416, 493, 509, 562, 610, 628, 670, 710, 713, 765, 774, 793, 809, 858, 878, 888, 910, 924, 933, 937, 951, 968, 981, 985, 1003, 1005, 1020, 1050, 1077, 1098, 1127, 1136, 1152, 1171, 1197, 1198, 1200, 1220, 1234, 1255, 1261, 1266, 1271, 1288, 1296, 1323, 1334, 1353, 1364, 1391, 1457, 1480, 1486, 1486, 1490, 1491, 1516, 1534, 1632, 1654, 2024, 3024, 3028, 3040, 3047, 3061, 3063, 3070, 3084, 3108, 3111, 3127, 3135, 3143, 3170, 3171, 3183, 3192, 3204
Zero-point energy: 752 kJ/mol
Entropy at 298.15 K (vibrations below 60 cm^-1 counted as 60): 502.3 J/(mol K)
Rotational constants (GHz): 0.788, 0.511, 0.373